Conformers (calculated, gas phase, atoms numbered as in the SMILES, hydrogens last, machine-learned potential, ±0.004 eV)

C=CO[Si](C)(C)C

{"conformer": "1", "shape": "C1-C2-O3-Si4 0°; C2-O3-Si4-C5 -62°", "delta_e_ev": 0.000}
{"conformer": "2", "shape": "C1-C2-O3-Si4 180°; C2-O3-Si4-C5 -60°", "delta_e_ev": 0.006}

CC(=O)C/C=C/O[Si](C)(C)C

{"conformer": "1", "shape": "C1-C2-C4-C5 -170°; C2-C4-C5-C6 122°; C5-C6-O7-Si8 23°; C6-O7-Si8-C9 -75°", "delta_e_ev": 0.000}
{"conformer": "2", "shape": "C1-C2-C4-C5 82°; C2-C4-C5-C6 -116°; C5-C6-O7-Si8 -9°; C6-O7-Si8-C9 -175°", "delta_e_ev": 0.008}
{"conformer": "3", "shape": "C1-C2-C4-C5 -76°; C2-C4-C5-C6 115°; C5-C6-O7-Si8 -178°; C6-O7-Si8-C9 -62°", "delta_e_ev": 0.022}
{"conformer": "4", "shape": "C1-C2-C4-C5 70°; C2-C4-C5-C6 -117°; C5-C6-O7-Si8 -166°; C6-O7-Si8-C9 -172°", "delta_e_ev": 0.026}